**Computed proton affinities (isolated molecules, 298.15 K, ±0.6 kcal/mol)**

**CS(=O)(=O)c1ccc2cc(CN)oc2c1**

ion formed,atom,proton affinity (kcal/mol)
CS(=O)(=O)c1ccc2cc(C[NH3+])oc2c1,N,213.3
CS(=O)(=[OH+])c1ccc2cc(CN)oc2c1,O,202.5

**COC(=O)C1CCN(F)C(=O)C1**

ion formed,atom,proton affinity (kcal/mol)
COC(=O)C1CCN(F)C(=[OH+])C1,O,213.2
COC(=[OH+])C1CCN(F)C(=O)C1,O,199.4

**NC(=O)c1cnc(Br)o1**

ion formed,atom,proton affinity (kcal/mol)
NC(=O)c1c[nH+]c(Br)o1,N,205.2
NC(=[OH+])c1cnc(Br)o1,O,202.6

**CCc1ccc2nc(C(F)(F)F)[nH]c2c1**

ion formed,atom,proton affinity (kcal/mol)
CCc1ccc2[nH+]c(C(F)(F)F)[nH]c2c1,N,220.0